# Computed conformers (isolated molecules, atoms numbered as in the SMILES, hydrogens last, machine-learned potential, ±0.4 kJ/mol)

## C(=C/[C@@H]1CC[C@H]2CCNC[C@@H]2NC1)/c1cncnc1

conformer	shape	relative energy (kJ/mol)
1	C1-C2-C3-C4 -125°; C2-C1-C14-C15 -45°	0.00
2	C1-C2-C3-C4 -110°; C2-C1-C14-C15 -142°	0.28
3	C1-C2-C3-C4 -128°; C2-C1-C14-C15 -42°	3.38
4	C1-C2-C3-C4 -124°; C2-C1-C14-C15 -46°	4.27

## C(=C/[C@@H]1CC[C@H]2CCNC[C@H]2NC1)/c1cncnc1

conformer	shape	relative energy (kJ/mol)
1	C1-C2-C3-C4 -106°; C2-C1-C14-C15 -144°; C5 on C6 equatorial; N12 on C11 axial	0.00
2	C1-C2-C3-C4 -125°; C2-C1-C14-C15 144°; C5 on C6 equatorial; N12 on C11 axial	0.61
3	C1-C2-C3-C4 -107°; C2-C1-C14-C15 -140°; C5 on C6 equatorial; N12 on C11 axial	8.85
4	C1-C2-C3-C4 -116°; C2-C1-C14-C15 136°; C5 on C6 equatorial; N12 on C11 axial	10.64